**Calculated bonds broken and formed (isolated molecules, 298.15 K, bond dissociation enthalpies in kJ/mol, ±2 kJ/mol)**

O=C(NCC1CC1)OCC1CC1 + CCl → COC(=O)NCC1CC1 + ClCC1CC1
Broken: O-C in O=C(NCC1CC1)OCC1CC1 363.0, C-Cl in CCl 349.7
Formed: O-C in COC(=O)NCC1CC1 364.8, C-Cl in ClCC1CC1 344.1
ΔH = 712.7 - 708.9 = 3.8 kJ/mol